Electron affinities of radicals, computed (isolated molecules, 298.15 K, ±0.5 kcal/mol):

radical	anion	electron affinity (kcal/mol)
[NH]N1CCOC(CN)C1	[NH-]N1CCOC(CN)C1	9.2
[NH]N1CCOC(N)C1	[NH-]N1CCOC(N)C1	10.6
[NH]CC1CN(N)CCO1	[NH-]CC1CN(N)CCO1	20.2
[NH]CC1CN(F)CCO1	[NH-]CC1CN(F)CCO1	26.6
[NH]C1CN(N)CCO1	[NH-]C1CN(N)CCO1	34.5
[NH]C1CN(F)CCO1	[NH-]C1CN(F)CCO1	38.3